**Computed bond lengths and angles (isolated molecules, atoms numbered as in the SMILES, hydrogens last)**

c1cc(/N=N/[C@@H]2CC[C@H]3CCNC[C@H]3C2)ncn1

| bond | length (Å) |
| --- | --- |
| C1:C2 | 1.384 |
| C2:C3 | 1.390 |
| C3-N4 | 1.435 |
| N4=N5 | 1.243 |
| N5-C6 | 1.463 |
| C6-C7 | 1.523 |
| C7-C8 | 1.524 |
| C8-C9 | 1.529 |
| C9-C10 | 1.530 |
| C10-C11 | 1.527 |
| C11-N12 | 1.460 |
| N12-C13 | 1.458 |
| C13-C14 | 1.532 |
| C14-C15 | 1.528 |
| C3:N16 | 1.326 |
| N16:C17 | 1.334 |
| C17:N18 | 1.331 |
| N18:C1 | 1.337 |
| C15-C6 | 1.526 |
| C14-C9 | 1.536 |

| angle | value (degrees) |
| --- | --- |
| C2-C1-N18 | 122.6 |
| C1-C2-C3 | 116.0 |
| C2-C3-N4 | 122.7 |
| C2-C3-N16 | 122.9 |
| N4-C3-N16 | 114.3 |
| C3-N4-N5 | 112.4 |
| N4-N5-C6 | 112.8 |
| N5-C6-C7 | 108.3 |
| N5-C6-C15 | 107.5 |
| C7-C6-C15 | 110.7 |
| C6-C7-C8 | 110.4 |
| C7-C8-C9 | 111.4 |
| C8-C9-C10 | 112.4 |
| C8-C9-C14 | 111.5 |

O=C(O)[C@@H]1NC(=O)[C@H]1c1ccncc1

| bond | length (Å) |
| --- | --- |
| O1=C2 | 1.200 |
| C2-O3 | 1.347 |
| C2-C4 | 1.505 |
| C4-N5 | 1.450 |
| N5-C6 | 1.371 |
| C6=O7 | 1.199 |
| C6-C8 | 1.543 |
| C8-C9 | 1.497 |
| C9:C10 | 1.391 |
| C10:C11 | 1.391 |
| C11:N12 | 1.334 |
| N12:C13 | 1.336 |
| C13:C14 | 1.389 |
| C8-C4 | 1.562 |
| C14:C9 | 1.393 |

| angle | value (degrees) |
| --- | --- |
| O1-C2-O3 | 123.9 |
| O1-C2-C4 | 125.6 |
| O3-C2-C4 | 110.5 |
| C2-C4-N5 | 114.8 |
| C2-C4-C8 | 114.6 |
| N5-C4-C8 | 87.9 |
| C4-N5-C6 | 95.8 |
| N5-C6-O7 | 133.2 |
| N5-C6-C8 | 91.5 |
| O7-C6-C8 | 135.3 |
| C6-C8-C9 | 118.1 |
| C6-C8-C4 | 84.8 |
| C9-C8-C4 | 117.9 |
| C8-C9-C10 | 121.2 |

O=C(O)[C@H]1NC(=O)[C@H]1c1ccncc1

| bond | length (Å) |
| --- | --- |
| O1=C2 | 1.201 |
| C2-O3 | 1.342 |
| C2-C4 | 1.507 |
| C4-N5 | 1.450 |
| N5-C6 | 1.372 |
| C6=O7 | 1.197 |
| C6-C8 | 1.546 |
| C8-C9 | 1.495 |
| C9:C10 | 1.392 |
| C10:C11 | 1.390 |
| C11:N12 | 1.335 |
| N12:C13 | 1.335 |
| C13:C14 | 1.388 |
| C8-C4 | 1.574 |
| C14:C9 | 1.392 |

| angle | value (degrees) |
| --- | --- |
| O1-C2-O3 | 124.2 |
| O1-C2-C4 | 125.2 |
| O3-C2-C4 | 110.6 |
| C2-C4-N5 | 114.3 |
| C2-C4-C8 | 114.3 |
| N5-C4-C8 | 87.8 |
| C4-N5-C6 | 95.6 |
| N5-C6-O7 | 133.1 |
| N5-C6-C8 | 91.8 |
| O7-C6-C8 | 135.2 |
| C6-C8-C9 | 117.4 |
| C6-C8-C4 | 84.2 |
| C9-C8-C4 | 118.3 |
| C8-C9-C10 | 121.8 |